Computed bonds broken and formed (gas phase, 298.15 K, bond dissociation enthalpies in kJ/mol, machine-learned potential, ±2 kJ/mol)

CCCC(C)CC(F)(F)F + chlorine (ClCl) -> FC(F)(F)CCl + CCCC(C)Cl; broken C-C in CCCC(C)CC(F)(F)F 377.4, Cl-Cl in chlorine (ClCl) 242.0; formed C-Cl in FC(F)(F)CCl 345.5, C-Cl in CCCC(C)Cl 358.5; ΔH 619.4 - 704.0 = -84.6 kJ/mol